## Acidities (computed, isolated molecules, 298.15 K, from a machine-learned potential, ±0.02 eV)

### CC(C)C(CCN)C(=O)O

ion formed            atom  deprotonation enthalpy (eV)
CC(C)C(CCN)C(=O)[O-]  O     14.762
CC(C)[C-](CCN)C(=O)O  C     15.836

### CC=CCOS(=O)(=O)O

ion formed           atom  deprotonation enthalpy (eV)
CC=CCOS(=O)(=O)[O-]  O     13.581

### CC(CO)CCS(C)(=O)=O

ion formed               atom  deprotonation enthalpy (eV)
CC(C[O-])CCS(C)(=O)=O    O     15.529
CC(CO)C[CH-]S(C)(=O)=O   C     15.548
[CH2-]S(=O)(=O)CCC(C)CO  C     15.586

### C#Cc1csc(C=C)n1

ion formed          atom  deprotonation enthalpy (eV)
[C-]#Cc1csc(C=C)n1  C     15.988

### CC(=O)CNC(Oc1ccccc1)C(=O)O

ion formed                       atom  deprotonation enthalpy (eV)
CC(=O)CNC(Oc1ccccc1)C(=O)[O-]    O     14.213
CC(=O)[CH-]NC(Oc1ccccc1)C(=O)O   C     14.991
[CH2-]C(=O)CNC(Oc1ccccc1)C(=O)O  C     15.085
CC(=O)CN[C-](Oc1ccccc1)C(=O)O    C     15.577

### CSCC(=O)C(=O)Cc1ccc(C(F)(F)F)cc1

ion formed                            atom  deprotonation enthalpy (eV)
CSCC(=O)C(=O)[CH-]c1ccc(C(F)(F)F)cc1  C     14.334
CS[CH-]C(=O)C(=O)Cc1ccc(C(F)(F)F)cc1  C     14.672